**Computed acidities of CS(=O)(=O)c1c[nH]c2cc(CN)ccc12 (gas phase, 298.15 K, machine-learned potential, ±0.03 eV)**

ion formed: atom | deprotonation enthalpy (eV)
CS(=O)(=O)c1c[n-]c2cc(CN)ccc12: N | 14.317
[CH2-]S(=O)(=O)c1c[nH]c2cc(CN)ccc12: C | 15.876
CS(=O)(=O)c1c[nH]c2cc(C[NH-])ccc12: N | 16.582